**Calculated bonds broken and formed (gas phase, 298.15 K, bond dissociation enthalpies in kJ/mol, from a machine-learned potential, ±2 kJ/mol)**

O=C(C=CCO)CCO + hydrogen fluoride (F) -> OCF + CC(=O)C=CCO
Broken: C-C in O=C(C=CCO)CCO 349, F-H in hydrogen fluoride (F) 570
Formed: C-F in OCF 488, C-H in CC(=O)C=CCO 402
ΔH = 919 - 890 = 29 kJ/mol